## Calculated bond lengths and angles (gas phase, atoms numbered as in the SMILES, hydrogens last)

### C=C(C)C1=CC(=O)C=CC1=O

| bond | length (Å) |
| --- | --- |
| C1=C2 | 1.336 |
| C2-C3 | 1.501 |
| C2-C4 | 1.481 |
| C4=C5 | 1.347 |
| C5-C6 | 1.474 |
| C6=O7 | 1.220 |
| C6-C8 | 1.477 |
| C8=C9 | 1.338 |
| C9-C10 | 1.479 |
| C10=O11 | 1.219 |
| C10-C4 | 1.493 |

| angle | value (degrees) |
| --- | --- |
| C1-C2-C3 | 122.8 |
| C1-C2-C4 | 119.4 |
| C3-C2-C4 | 117.8 |
| C2-C4-C5 | 121.9 |
| C2-C4-C10 | 119.1 |
| C5-C4-C10 | 119.0 |
| C4-C5-C6 | 122.7 |
| C5-C6-O7 | 121.2 |
| C5-C6-C8 | 117.7 |
| O7-C6-C8 | 121.1 |
| C6-C8-C9 | 120.6 |
| C8-C9-C10 | 121.7 |
| C9-C10-O11 | 120.1 |
| C9-C10-C4 | 118.2 |

### COC(=O)C1=CC(=O)C=CC1=O

| bond | length (Å) |
| --- | --- |
| C1-O2 | 1.435 |
| O2-C3 | 1.330 |
| C3=O4 | 1.204 |
| C3-C5 | 1.497 |
| C5=C6 | 1.342 |
| C6-C7 | 1.479 |
| C7=O8 | 1.218 |
| C7-C9 | 1.476 |
| C9=C10 | 1.339 |
| C10-C11 | 1.480 |
| C11=O12 | 1.216 |
| C11-C5 | 1.489 |

| angle | value (degrees) |
| --- | --- |
| C1-O2-C3 | 114.4 |
| O2-C3-O4 | 124.9 |
| O2-C3-C5 | 111.7 |
| O4-C3-C5 | 123.3 |
| C3-C5-C6 | 118.7 |
| C3-C5-C11 | 120.8 |
| C6-C5-C11 | 120.5 |
| C5-C6-C7 | 121.8 |
| C6-C7-O8 | 120.9 |
| C6-C7-C9 | 117.6 |
| O8-C7-C9 | 121.5 |
| C7-C9-C10 | 120.9 |
| C9-C10-C11 | 121.9 |
| C10-C11-O12 | 120.6 |

### COCC1=CC(=O)C=CC1=O

| bond | length (Å) |
| --- | --- |
| C1-O2 | 1.411 |
| O2-C3 | 1.402 |
| C3-C4 | 1.494 |
| C4=C5 | 1.342 |
| C5-C6 | 1.475 |
| C6=O7 | 1.219 |
| C6-C8 | 1.480 |
| C8=C9 | 1.339 |
| C9-C10 | 1.477 |
| C10=O11 | 1.220 |
| C10-C4 | 1.484 |

| angle | value (degrees) |
| --- | --- |
| C1-O2-C3 | 111.3 |
| O2-C3-C4 | 109.6 |
| C3-C4-C5 | 123.7 |
| C3-C4-C10 | 115.9 |
| C5-C4-C10 | 120.4 |
| C4-C5-C6 | 121.5 |
| C5-C6-O7 | 121.4 |
| C5-C6-C8 | 118.0 |
| O7-C6-C8 | 120.7 |
| C6-C8-C9 | 120.9 |
| C8-C9-C10 | 121.1 |
| C9-C10-O11 | 121.0 |
| C9-C10-C4 | 118.2 |
| O11-C10-C4 | 120.8 |

### N#CC1=CC(=O)C=CC1=O

| bond | length (Å) |
| --- | --- |
| N1#C2 | 1.157 |
| C2-C3 | 1.432 |
| C3=C4 | 1.345 |
| C4-C5 | 1.480 |
| C5=O6 | 1.217 |
| C5-C7 | 1.476 |
| C7=C8 | 1.340 |
| C8-C9 | 1.476 |
| C9=O10 | 1.213 |
| C9-C3 | 1.494 |

| angle | value (degrees) |
| --- | --- |
| N1-C2-C3 | 178.9 |
| C2-C3-C4 | 121.5 |
| C2-C3-C9 | 117.3 |
| C4-C3-C9 | 121.2 |
| C3-C4-C5 | 121.0 |
| C4-C5-O6 | 120.5 |
| C4-C5-C7 | 117.8 |
| O6-C5-C7 | 121.6 |
| C5-C7-C8 | 121.2 |
| C7-C8-C9 | 121.7 |
| C8-C9-O10 | 121.9 |
| C8-C9-C3 | 117.1 |
| O10-C9-C3 | 121.0 |

### NC(=O)C1=CC(=O)C=CC1=O

| bond | length (Å) |
| --- | --- |
| N1-C2 | 1.346 |
| C2=O3 | 1.217 |
| C2-C4 | 1.515 |
| C4=C5 | 1.344 |
| C5-C6 | 1.477 |
| C6=O7 | 1.218 |
| C6-C8 | 1.476 |
| C8=C9 | 1.338 |
| C9-C10 | 1.479 |
| C10=O11 | 1.223 |
| C10-C4 | 1.488 |

| angle | value (degrees) |
| --- | --- |
| N1-C2-O3 | 123.8 |
| N1-C2-C4 | 116.3 |
| O3-C2-C4 | 119.9 |
| C2-C4-C5 | 116.8 |
| C2-C4-C10 | 124.0 |
| C5-C4-C10 | 119.3 |
| C4-C5-C6 | 122.7 |
| C5-C6-O7 | 121.0 |
| C5-C6-C8 | 117.6 |
| O7-C6-C8 | 121.4 |
| C6-C8-C9 | 120.4 |
| C8-C9-C10 | 122.0 |
| C9-C10-O11 | 119.0 |
| C9-C10-C4 | 118.0 |

### NC1=CC(=O)C=CC1=O

| bond | length (Å) |
| --- | --- |
| N1-C2 | 1.353 |
| C2=C3 | 1.356 |
| C3-C4 | 1.452 |
| C4=O5 | 1.224 |
| C4-C6 | 1.487 |
| C6=C7 | 1.338 |
| C7-C8 | 1.470 |
| C8=O9 | 1.219 |
| C8-C2 | 1.499 |

| angle | value (degrees) |
| --- | --- |
| N1-C2-C3 | 126.3 |
| N1-C2-C8 | 113.4 |
| C3-C2-C8 | 120.3 |
| C2-C3-C4 | 121.2 |
| C3-C4-O5 | 122.4 |
| C3-C4-C6 | 118.3 |
| O5-C4-C6 | 119.3 |
| C4-C6-C7 | 121.6 |
| C6-C7-C8 | 120.6 |
| C7-C8-O9 | 122.1 |
| C7-C8-C2 | 118.1 |
| O9-C8-C2 | 119.8 |